# Bond strengths, calculated (gas phase, 298.15 K, ±1.9 kJ/mol)

## C=COCC(=C)CC

bond: radicals formed | bond dissociation enthalpy (kJ/mol)
C-H: [CH]=COCC(=C)CC + [H] (hydrogen atom) | 472.1
C-H: [CH]=C(CC)COC=C + [H] (hydrogen atom) | 469.1
C-H: C=[C]OCC(=C)CC + [H] (hydrogen atom) | 458.8
C-H: [CH2]CC(=C)COC=C + [H] (hydrogen atom) | 424.9
C-O: [CH]=C (vinyl radical) + C=C(CC)C[O] | 421.9
C-C: C=[C]COC=C + [CH2]C (ethyl radical) | 417.7
C-C: [CH2]OC=C + C=[C]CC | 405.0
C-H: C=COCC(=C)[CH]C + [H] (hydrogen atom) | 362.6
C-H: C=CO[CH]C(=C)CC + [H] (hydrogen atom) | 352.9
C-C: [CH2]C(=C)COC=C + [CH3] (methyl radical) | 321.6
C-O: C=C[O] + [CH2]C(=C)CC | 217.9

## C=COCC(=C)CC(C)=O

C-H: [CH]=COCC(=C)CC(C)=O + [H] (hydrogen atom) | 473.0
C-H: [CH]=C(COC=C)CC(C)=O + [H] (hydrogen atom) | 470.2
C-H: C=[C]OCC(=C)CC(C)=O + [H] (hydrogen atom) | 463.8
C-O: [CH]=C (vinyl radical) + C=C(C[O])CC(C)=O | 418.7
C-C: [CH2]OC=C + C=[C]CC(C)=O | 410.6
C-H: [CH2]C(=O)CC(=C)COC=C + [H] (hydrogen atom) | 405.0
C-C: C=[C]COC=C + [CH2]C(C)=O | 397.8
C-H: C=COCC(=C)[CH]C(C)=O + [H] (hydrogen atom) | 356.5
C-H: C=CO[CH]C(=C)CC(C)=O + [H] (hydrogen atom) | 353.6
C-C: C=COCC(=C)C[C]=O + [CH3] (methyl radical) | 353.5
C-C: [CH2]C(=C)COC=C + C[C]=O (acetyl radical) | 297.0
C-O: C=C[O] + [CH2]C(=C)CC(C)=O | 219.8

## C=COCC(=C)CCO

C-H: [CH]=COCC(=C)CCO + [H] (hydrogen atom) | 478.1
C-H: [CH]=C(CCO)COC=C + [H] (hydrogen atom) | 469.4
C-H: C=[C]OCC(=C)CCO + [H] (hydrogen atom) | 462.7
O-H: C=COCC(=C)CC[O] + [H] (hydrogen atom) | 445.1
C-C: C=[C]COC=C + [CH2]CO | 426.4
C-O: [CH]=C (vinyl radical) + C=C(C[O])CCO | 424.2
C-C: [CH2]OC=C + C=[C]CCO | 406.8
C-O: [CH2]CC(=C)COC=C + [OH] (hydroxyl radical) | 400.0
C-H: C=COCC(=C)C[CH]O + [H] (hydrogen atom) | 398.3
C-H: C=COCC(=C)[CH]CO + [H] (hydrogen atom) | 366.0
C-H: C=CO[CH]C(=C)CCO + [H] (hydrogen atom) | 353.5
C-C: [CH2]C(=C)COC=C + [CH2]O | 314.2
C-O: C=C[O] + [CH2]C(=C)CCO | 218.4

## C=COCC(=C)CCl

C-H: [CH]=COCC(=C)CCl + [H] (hydrogen atom) | 472.3
C-H: [CH]=C(CCl)COC=C + [H] (hydrogen atom) | 471.4
C-H: C=[C]OCC(=C)CCl + [H] (hydrogen atom) | 459.8
C-O: [CH]=C (vinyl radical) + C=C(C[O])CCl | 421.9
C-C: C=[C]COC=C + [CH2]Cl | 414.5
C-C: [CH2]OC=C + C=[C]CCl | 407.4
C-H: C=COCC(=C)[CH]Cl + [H] (hydrogen atom) | 361.4
C-H: C=CO[CH]C(=C)CCl + [H] (hydrogen atom) | 356.5
C-Cl: [CH2]C(=C)COC=C + [Cl] (chlorine atom) | 299.6
C-O: C=C[O] + [CH2]C(=C)CCl | 221.5

## C=COCC(=C)CF

C-H: [CH]=COCC(=C)CF + [H] (hydrogen atom) | 471.9
C-H: [CH]=C(CF)COC=C + [H] (hydrogen atom) | 470.7
C-H: C=[C]OCC(=C)CF + [H] (hydrogen atom) | 459.9
C-C: C=[C]COC=C + [CH2]F | 424.6
C-O: [CH]=C (vinyl radical) + C=C(C[O])CF | 421.8
C-F: [CH2]C(=C)COC=C + [F] (fluorine atom) | 413.6
C-C: [CH2]OC=C + C=[C]CF | 412.1
C-H: C=COCC(=C)[CH]F + [H] (hydrogen atom) | 362.4
C-H: C=CO[CH]C(=C)CF + [H] (hydrogen atom) | 354.4
C-O: C=C[O] + [CH2]C(=C)CF | 218.2

## C=COCC(=C)CN

C-H: [CH]=COCC(=C)CN + [H] (hydrogen atom) | 472.8
C-H: [CH]=C(CN)COC=C + [H] (hydrogen atom) | 469.6
C-H: C=[C]OCC(=C)CN + [H] (hydrogen atom) | 459.6
C-O: [CH]=C (vinyl radical) + C=C(CN)C[O] | 419.6
N-H: C=COCC(=C)C[NH] + [H] (hydrogen atom) | 418.2
C-C: [CH2]OC=C + C=[C]CN | 405.1
C-C: C=[C]COC=C + [CH2]N | 389.7
C-H: C=CO[CH]C(=C)CN + [H] (hydrogen atom) | 354.5
C-H: C=COCC(=C)[CH]N + [H] (hydrogen atom) | 331.6
C-N: [CH2]C(=C)COC=C + [NH2] (amino radical) | 304.6
C-O: C=C[O] + [CH2]C(=C)CN | 219.4

## C=COCC(=C)CO

C-H: [CH]=COCC(=C)CO + [H] (hydrogen atom) | 472.1
C-H: [CH]=C(CO)COC=C + [H] (hydrogen atom) | 467.6
C-H: C=[C]OCC(=C)CO + [H] (hydrogen atom) | 460.4
O-H: C=COCC(=C)C[O] + [H] (hydrogen atom) | 440.4
C-O: [CH]=C (vinyl radical) + C=C(C[O])CO | 421.8
C-C: [CH2]OC=C + C=[C]CO | 410.9
C-C: C=[C]COC=C + [CH2]O | 406.7
C-H: C=CO[CH]C(=C)CO + [H] (hydrogen atom) | 355.0
C-O: [CH2]C(=C)COC=C + [OH] (hydroxyl radical) | 339.4
C-H: C=COCC(=C)[CH]O + [H] (hydrogen atom) | 335.9
C-O: C=C[O] + [CH2]C(=C)CO | 219.1

## C=COCC(=C)COC

C-H: [CH]=COCC(=C)COC + [H] (hydrogen atom) | 472.2
C-H: [CH]=C(COC)COC=C + [H] (hydrogen atom) | 468.8
C-H: C=[C]OCC(=C)COC + [H] (hydrogen atom) | 458.4
C-O: [CH]=C (vinyl radical) + C=C(C[O])COC | 421.0
C-C: [CH2]OC=C + C=[C]COC | 411.8
C-C: C=[C]COC=C + [CH2]OC | 404.8
C-H: [CH2]OCC(=C)COC=C + [H] (hydrogen atom) | 402.4
C-H: C=CO[CH]C(=C)COC + [H] (hydrogen atom) | 354.6
C-O: C=COCC(=C)C[O] + [CH3] (methyl radical) | 349.6
C-H: C=COCC(=C)[CH]OC + [H] (hydrogen atom) | 345.0
C-O: [CH2]C(=C)COC=C + C[O] (methoxy radical) | 302.5
C-O: C=C[O] + [CH2]C(=C)COC | 218.1